Calculated electron affinities of radicals (gas phase, 298.15 K, ±0.5 kcal/mol)

radical	anion	electron affinity (kcal/mol)
COC(C[NH])=NCF	COC(C[NH-])=NCF	31.6
[CH2]C(=O)NCC(=NCCC(C)=O)OC	[CH2-]C(=O)NCC(=NCCC(C)=O)OC	47.0
COC(CF)=N[CH]S(C)(=O)=O	COC(CF)=N[CH-]S(C)(=O)=O	49.3
[CH2]C(=O)OCC(=NC[Si](C)(C)C)OC	[CH2-]C(=O)OCC(=NC[Si](C)(C)C)OC	50.6
[CH2]C(=O)CCN=C(COC(F)(F)F)OC	[CH2-]C(=O)CCN=C(COC(F)(F)F)OC	51.7
COC(COC(F)(F)F)=NC[CH]C(C)=O	COC(COC(F)(F)F)=NC[CH-]C(C)=O	53.5
COC(CN(C)C)=NC[O]	COC(CN(C)C)=NC[O-]	53.8
[CH2]C(=O)CCN=C(CNC(C)=O)OC	[CH2-]C(=O)CCN=C(CNC(C)=O)OC	54.8
COC(CO)=NC[CH]C(=O)O	COC(CO)=NC[CH-]C(=O)O	56.1
COC(CO)=NC[CH]C(C)=O	COC(CO)=NC[CH-]C(C)=O	57.0
[CH2]S(=O)(=O)CN=C(CF)OC	[CH2-]S(=O)(=O)CN=C(CF)OC	57.6
[CH2]C(=O)CCN=C(CO)OC	[CH2-]C(=O)CCN=C(CO)OC	57.6
COC(C[O])=NCc1cccs1	COC(C[O-])=NCc1cccs1	60.1
COC(C[O])=NCCC(C)=O	COC(C[O-])=NCCC(C)=O	60.6
COC(CNC(C)=O)=NC[CH]C(C)=O	COC(CNC(C)=O)=NC[CH-]C(C)=O	61.8
COC(C[O])=NCCC(=O)O	COC(C[O-])=NCCC(=O)O	67.5
COC(C[N]C(C)=O)=NCCC(C)=O	COC(C[N-]C(C)=O)=NCCC(C)=O	75.1
COC(CO)=NCCC([O])=O	COC(CO)=NCCC(=O)[O-]	92.4